Bond dissociation enthalpy by substituent, calculated (isolated molecules, 298.15 K, ±0.6 kcal/mol):

substituent: molecule | product | bond dissociation enthalpy (kcal/mol)
methyl: C=Cc1cccc(NC(=O)CC)c1 | C=Cc1cc[c]c(NC(=O)CC)c1 + [H] | 113.3
cyclopropyl: C=Cc1cccc(NC(=O)CC2CC2)c1 | C=Cc1cc[c]c(NC(=O)CC2CC2)c1 + [H] | 113.3
hydroxymethyl: C=Cc1cccc(NC(=O)CCO)c1 | C=Cc1cc[c]c(NC(=O)CCO)c1 + [H] | 113.3
vinyl: C=CCC(=O)Nc1cccc(C=C)c1 | C=CCC(=O)Nc1[c]ccc(C=C)c1 + [H] | 113.4
hydroxy: C=Cc1cccc(NC(=O)CO)c1 | C=Cc1cc[c]c(NC(=O)CO)c1 + [H] | 113.4
aminomethyl: C=Cc1cccc(NC(=O)CCN)c1 | C=Cc1cc[c]c(NC(=O)CCN)c1 + [H] | 113.4
amino: C=Cc1cccc(NC(=O)CN)c1 | C=Cc1cc[c]c(NC(=O)CN)c1 + [H] | 113.5
methoxy: C=Cc1cccc(NC(=O)COC)c1 | C=Cc1cc[c]c(NC(=O)COC)c1 + [H] | 113.5
phenyl: C=Cc1cccc(NC(=O)Cc2ccccc2)c1 | C=Cc1cc[c]c(NC(=O)Cc2ccccc2)c1 + [H] | 113.6
methylthio: C=Cc1cccc(NC(=O)CSC)c1 | C=Cc1cc[c]c(NC(=O)CSC)c1 + [H] | 113.6
chloro: C=Cc1cccc(NC(=O)CCl)c1 | C=Cc1cc[c]c(NC(=O)CCl)c1 + [H] | 113.6
bromo: C=Cc1cccc(NC(=O)CBr)c1 | C=Cc1cc[c]c(NC(=O)CBr)c1 + [H] | 113.7
acetamido: C=Cc1cccc(NC(=O)CNC(C)=O)c1 | C=Cc1cc[c]c(NC(=O)CNC(C)=O)c1 + [H] | 113.7
carboxy: C=Cc1cccc(NC(=O)CC(=O)O)c1 | C=Cc1cc[c]c(NC(=O)CC(=O)O)c1 + [H] | 113.7
formyl: C=Cc1cccc(NC(=O)CC=O)c1 | C=Cc1cc[c]c(NC(=O)CC=O)c1 + [H] | 113.8
methoxycarbonyl: C=Cc1cccc(NC(=O)CC(=O)OC)c1 | C=Cc1cc[c]c(NC(=O)CC(=O)OC)c1 + [H] | 113.8
acetyl: C=Cc1cccc(NC(=O)CC(C)=O)c1 | C=Cc1cc[c]c(NC(=O)CC(C)=O)c1 + [H] | 113.8
cyano: C=Cc1cccc(NC(=O)CC#N)c1 | C=Cc1cc[c]c(NC(=O)CC#N)c1 + [H] | 113.8
nitro: C=Cc1cccc(NC(=O)C[N+](=O)[O-])c1 | C=Cc1cc[c]c(NC(=O)C[N+](=O)[O-])c1 + [H] | 113.9
methylsulfonyl: C=Cc1cccc(NC(=O)CS(C)(=O)=O)c1 | C=Cc1cc[c]c(NC(=O)CS(C)(=O)=O)c1 + [H] | 114.0

methylthio: CSC(N)NC(=O)c1ccccc1 | CSC([NH])N + O=[C]c1ccccc1 | 94.7
mercapto: NC(S)NC(=O)c1ccccc1 | [NH]C(N)S + O=[C]c1ccccc1 | 95.9
nitro: NC(NC(=O)c1ccccc1)[N+](=O)[O-] | [NH]C(N)[N+](=O)[O-] + O=[C]c1ccccc1 | 95.9
fluoro: NC(F)NC(=O)c1ccccc1 | [NH]C(N)F + O=[C]c1ccccc1 | 96.2
methylsulfonyl: CS(=O)(=O)C(N)NC(=O)c1ccccc1 | CS(=O)(=O)C([NH])N + O=[C]c1ccccc1 | 96.4
H: NCNC(=O)c1ccccc1 | [NH]CN + O=[C]c1ccccc1 | 96.4
acetoxy: CC(=O)OC(N)NC(=O)c1ccccc1 | CC(=O)OC([NH])N + O=[C]c1ccccc1 | 96.6
acetamido: CC(=O)NC(N)NC(=O)c1ccccc1 | CC(=O)NC([NH])N + O=[C]c1ccccc1 | 96.8
tert-butyl: CC(C)(C)C(N)NC(=O)c1ccccc1 | CC(C)(C)C([NH])N + O=[C]c1ccccc1 | 97.0
ethyl: CCC(N)NC(=O)c1ccccc1 | CCC([NH])N + O=[C]c1ccccc1 | 97.1
methoxy: COC(N)NC(=O)c1ccccc1 | COC([NH])N + O=[C]c1ccccc1 | 97.4
isopropyl: CC(C)C(N)NC(=O)c1ccccc1 | CC(C)C([NH])N + O=[C]c1ccccc1 | 97.4
methyl: CC(N)NC(=O)c1ccccc1 | CC([NH])N + O=[C]c1ccccc1 | 97.4
hydroxymethyl: NC(CO)NC(=O)c1ccccc1 | [NH]C(N)CO + O=[C]c1ccccc1 | 97.6
benzyl: NC(Cc1ccccc1)NC(=O)c1ccccc1 | [NH]C(N)Cc1ccccc1 + O=[C]c1ccccc1 | 97.7
cyclopropyl: NC(NC(=O)c1ccccc1)C1CC1 | [NH]C(N)C1CC1 + O=[C]c1ccccc1 | 97.7
ethynyl: C#CC(N)NC(=O)c1ccccc1 | C#CC([NH])N + O=[C]c1ccccc1 | 97.9
aminomethyl: NCC(N)NC(=O)c1ccccc1 | [NH]C(N)CN + O=[C]c1ccccc1 | 98.4
acetyl: CC(=O)C(N)NC(=O)c1ccccc1 | CC(=O)C([NH])N + O=[C]c1ccccc1 | 98.7
hydroxy: NC(O)NC(=O)c1ccccc1 | [NH]C(N)O + O=[C]c1ccccc1 | 99.7

ethynyl: C#CC(Cc1ccco1)N=O | C#C[CH]Cc1ccco1 + [N]=O | 27.2
4-aminophenyl: Nc1ccc(C(Cc2ccco2)N=O)cc1 | Nc1ccc([CH]Cc2ccco2)cc1 + [N]=O | 28.8
4-fluorophenyl: O=NC(Cc1ccco1)c1ccc(F)cc1 | [N]=O + Fc1ccc([CH]Cc2ccco2)cc1 | 29.0
acetyl: CC(=O)C(Cc1ccco1)N=O | CC(=O)[CH]Cc1ccco1 + [N]=O | 30.6
dimethylamino: CN(C)C(Cc1ccco1)N=O | CN(C)[CH]Cc1ccco1 + [N]=O | 33.4
silyl: O=NC([SiH3])Cc1ccco1 | [N]=O + [SiH3][CH]Cc1ccco1 | 37.8
phenoxy: O=NC(Cc1ccco1)Oc1ccccc1 | [N]=O + [CH](Cc1ccco1)Oc1ccccc1 | 38.1
H: O=NCCc1ccco1 | [N]=O + [CH2]Cc1ccco1 | 40.8